A distorted molecule, calculated positions (Å) and forces (meV/Å, ±9). Atoms in the order of the SMILES, hydrogens last

## C=CCC[C@@H](CN)[S@](C)=O

Energy above the relaxed shape: 1575 meV

atom x y z Fx Fy Fz
C1 2.101 2.801 1.638 -6064 17 -869
C2 0.856 2.193 1.395 2860 2074 1271
C3 0.705 0.733 1.325 -2860 -727 -1132
C4 0.124 0.330 -0.075 2054 2080 -1018
C5 -0.058 -1.098 -0.336 3179 -3322 -1384
C6 -0.840 -1.880 0.646 -1489 2932 3594
N7 -2.105 -1.038 1.028 1934 -1889 1799
S8 -0.856 -1.500 -2.012 4275 -2790 2218
C9 0.203 -0.591 -3.013 2233 1443 -13
O10 -2.124 -0.895 -1.954 -4509 2279 -230
H11 2.899 2.201 1.740 2916 -1716 333
H12 2.125 3.855 1.803 335 399 -82
H13 -0.034 2.826 1.379 201 -269 -182
H14 1.636 0.239 1.439 809 -549 449
H15 -0.103 0.362 2.009 1037 370 15
H16 -0.815 0.793 -0.296 -598 695 308
H17 0.871 0.791 -0.824 -1050 -834 860
H18 1.020 -1.682 -0.309 -2260 1354 -578
H19 -1.047 -2.875 0.345 -151 -981 -279
H20 -0.257 -1.828 1.623 -604 -688 -1193
H21 -2.646 -0.957 0.226 -1323 154 -1642
H22 -2.657 -1.547 1.747 632 446 -874
H23 -0.065 -0.858 -3.994 -473 102 -1424
H24 0.153 0.508 -2.835 -105 -819 -221
H25 1.266 -0.939 -2.910 -979 238 274